Calculated geometry (isolated molecules, Å, at the energy minimum)

**C#CN1NC[C@@H]([Si](C)(C)C)[C@@H]1NC(=O)c1ccc2c(c1)CC2, C17H23N3OSi**

45
C17H23N3OSi
C -1.51 0.98 4.31
C -0.72 0.31 3.69
N 0.17 -0.36 2.92
N 0.69 -1.55 3.56
C 0.23 -2.65 2.70
C 0.25 -2.08 1.28
Si -0.67 -3.11 -0.02
C -0.20 -2.55 -1.73
C -0.10 -4.88 0.23
C -2.51 -2.97 0.26
C -0.29 -0.67 1.55
N 0.17 0.36 0.65
C -0.58 0.82 -0.38
O -1.65 0.30 -0.68
C -0.01 1.97 -1.14
C -0.38 2.07 -2.48
C 0.09 3.10 -3.30
C 0.94 4.01 -2.70
C 1.29 3.92 -1.36
C 0.84 2.91 -0.54
C 2.13 5.19 -1.40
C 1.74 5.28 -2.92
H -2.20 1.55 4.88
H 1.69 -1.48 3.47
H -0.79 -2.92 3.01
H 0.87 -3.52 2.84
H 1.29 -1.98 0.97
H -0.63 -3.22 -2.48
H 0.88 -2.54 -1.87
H -0.59 -1.54 -1.92
H -0.55 -5.53 -0.52
H -0.39 -5.26 1.21
H 0.98 -4.97 0.14
H -2.84 -1.96 0.05
H -2.79 -3.23 1.28
H -3.04 -3.65 -0.41
H -1.38 -0.65 1.51
H 1.08 0.75 0.83
H -1.06 1.33 -2.87
H -0.20 3.16 -4.34
H 1.08 2.86 0.52
H 1.76 6.01 -0.79
H 3.19 5.05 -1.21
H 1.16 6.16 -3.19
H 2.58 5.19 -3.61

Rotational constants (GHz): 0.418, 0.146, 0.121

**C#CN1NC[C@@H]([Si](C)(C)C)[C@H]1NC(=O)c1ccc2c(c1)CC2, C17H23N3OSi**

45
C17H23N3OSi
C 1.19 -3.35 -4.21
C 1.16 -2.32 -3.58
N 1.07 -1.16 -2.87
N 2.34 -0.47 -2.83
C 2.90 -0.65 -1.46
C 1.95 -1.61 -0.74
Si 2.11 -1.56 1.15
C 1.17 -2.98 1.91
C 1.61 0.08 1.89
C 3.95 -1.80 1.45
C 0.64 -1.35 -1.48
N -0.04 -0.13 -1.09
C -1.01 -0.17 -0.13
O -1.20 -1.17 0.54
C -1.80 1.09 0.07
C -1.30 2.34 -0.32
C -2.02 3.51 -0.13
C -3.26 3.37 0.46
C -3.76 2.13 0.85
C -3.05 0.96 0.68
C -5.05 2.71 1.39
C -4.49 4.11 0.94
H 1.20 -4.24 -4.78
H 2.12 0.51 -2.97
H 2.96 0.32 -0.96
H 3.91 -1.06 -1.53
H 2.24 -2.63 -1.02
H 0.11 -2.88 1.71
H 1.52 -3.94 1.51
H 1.32 -3.00 2.99
H 0.53 0.18 1.96
H 2.03 0.15 2.90
H 2.01 0.92 1.32
H 4.53 -0.95 1.09
H 4.15 -1.89 2.52
H 4.33 -2.69 0.96
H -0.05 -2.19 -1.42
H -0.16 0.54 -1.84
H -0.30 2.40 -0.75
H -1.61 4.47 -0.43
H -3.39 -0.02 0.99
H -5.19 2.61 2.47
H -5.96 2.40 0.88
H -5.08 4.60 0.16
H -4.32 4.82 1.75

Rotational constants (GHz): 0.431, 0.146, 0.128

**C#CN1c2[nH]nnc2C[C@@](B(O)O)([N+](=O)[O-])[C@H]1OCC, C9H12BN5O5**

32
C9H12BN5O5
C 0.62 3.30 -0.91
C 0.53 2.11 -0.71
N 0.45 0.79 -0.49
C 1.57 0.02 -0.29
N 2.87 0.38 -0.31
N 3.65 -0.72 -0.11
N 2.87 -1.74 0.05
C 1.57 -1.33 -0.06
C 0.32 -2.13 0.05
C -0.79 -1.31 -0.63
B -0.70 -1.27 -2.25
O 0.44 -1.55 -2.91
O -1.78 -0.95 -2.99
N -2.14 -1.88 -0.25
O -2.18 -2.96 0.29
O -3.12 -1.21 -0.57
C -0.80 0.14 -0.09
O -0.96 0.04 1.29
C -1.22 1.28 1.97
C 0.02 1.79 2.67
H 0.69 4.34 -1.12
H 3.28 1.28 -0.47
H 0.42 -3.10 -0.44
H 0.06 -2.32 1.09
H 1.19 -1.74 -2.34
H -2.57 -0.81 -2.45
H -1.61 0.72 -0.54
H -2.01 1.05 2.70
H -1.61 2.01 1.27
H -0.24 2.67 3.27
H 0.79 2.08 1.96
H 0.41 1.03 3.34

Rotational constants (GHz): 0.443, 0.348, 0.290

**C#CN1c2ncccc2CC[C@@](Br)(OCC)[C@@H]1[P@@](C)CC(=O)OC, C17H22BrN2O3P**

46
C17H22BrN2O3P
C 1.05 -0.22 -3.55
C 0.92 -0.20 -2.35
N 0.78 -0.21 -1.01
C 1.94 -0.27 -0.21
N 3.03 0.29 -0.74
C 4.14 0.31 -0.02
C 4.23 -0.21 1.26
C 3.11 -0.85 1.77
C 1.93 -0.92 1.03
C 0.79 -1.77 1.55
C -0.05 -2.40 0.44
C -1.13 -1.43 -0.02
Br -1.97 -2.25 -1.65
O -2.10 -1.18 0.93
C -2.74 -2.30 1.55
C -3.98 -1.77 2.23
C -0.53 -0.07 -0.38
P -1.60 1.09 -1.42
C -3.22 1.03 -0.56
C -1.03 2.68 -0.63
C 0.45 2.88 -0.73
O 1.22 2.72 0.19
O 0.82 3.25 -1.96
C 2.23 3.36 -2.16
H 1.15 -0.22 -4.61
H 5.00 0.77 -0.49
H 5.15 -0.16 1.82
H 3.15 -1.33 2.74
H 1.22 -2.56 2.16
H 0.14 -1.18 2.21
H 0.57 -2.67 -0.41
H -0.53 -3.32 0.79
H -2.99 -3.03 0.78
H -2.07 -2.76 2.27
H -3.72 -1.01 2.96
H -4.66 -1.33 1.50
H -4.49 -2.58 2.74
H -0.36 0.42 0.58
H -3.74 0.10 -0.81
H -3.15 1.12 0.52
H -3.80 1.86 -0.96
H -1.55 3.48 -1.17
H -1.31 2.70 0.42
H 2.65 4.10 -1.48
H 2.35 3.66 -3.19
H 2.70 2.39 -1.97

Rotational constants (GHz): 0.271, 0.167, 0.141